Geometry and vibrations (computed, gas phase, Å, at the energy minimum):

**C#CCc1cccc(CCCO)c1, C12H14O**

27
C#CCc1cccc(CCCO)c1 C12H14O
H -0.3354 0.3721 1.4797
H 0.3130 2.0979 -2.4923
C -2.6423 -1.5668 2.2184
H -1.1447 0.3195 -1.6937
C 0.6324 2.1034 -0.3519
C -0.2645 2.2832 -1.5823
H -0.0008 -3.3293 1.7838
H -2.0901 1.5882 -2.4668
H 1.8070 -3.1143 0.2451
H 1.5212 2.7259 -0.4666
O -2.2864 1.5167 -0.4453
C 1.9749 0.0506 -0.9633
C -0.0754 -2.2690 2.0255
C -1.4861 -1.8999 2.1437
C 1.0293 0.6683 -0.1426
C -1.4700 1.3577 -1.6005
H -2.0938 0.7961 0.1571
H -0.6073 3.3184 -1.6211
H 0.0988 2.4599 0.5288
C 0.6536 -1.4586 0.9746
C 1.5961 -2.0576 0.1465
H 0.4058 -2.1338 2.9969
C 0.3926 -0.0982 0.8288
C 2.2609 -1.3000 -0.8144
H -3.6650 -1.2903 2.2914
H 2.9940 -1.7697 -1.4552
H 2.4822 0.6294 -1.7247

Vibrational wavenumbers, cm⁻¹: 16, 34, 47, 105, 116, 163, 195, 221, 254, 270, 316, 339, 390, 423, 453, 490, 519, 604, 639, 647, 658, 715, 735, 769, 811, 865, 902, 922, 942, 954, 965, 970, 994, 1018, 1040, 1073, 1097, 1113, 1176, 1184, 1195, 1201, 1227, 1264, 1302, 1312, 1343, 1348, 1367, 1382, 1396, 1424, 1471, 1478, 1481, 1500, 1512, 1527, 1638, 1658, 2174, 3028, 3038, 3039, 3050, 3078, 3087, 3092, 3102, 3161, 3170, 3177, 3198, 3459, 3843
Zero-point energy: 597.3 kJ/mol
Entropy at 298.15 K (vibrations below 60 cm^-1 counted as 60): 475.0 J/(mol K)
Rotational constants (GHz): 0.944, 0.687, 0.441

**C/C(=C\c1ccncc1)c1cccs1, C12H11NS**

25
C/C(=C\c1ccncc1)c1cccs1 C12H11NS
H 4.4341 2.3709 0.7839
C -0.0880 -1.7437 -0.3050
H -2.6227 -2.3924 0.3400
C 0.1713 0.7231 0.1209
H 2.0531 2.1498 1.4069
C 2.4328 1.6412 0.5309
H 1.5494 -0.3403 -2.0500
H -5.0343 -1.6507 1.0470
H 3.9497 -0.0204 -2.5135
C 2.1527 0.2459 -1.3724
C -0.5998 -0.3823 0.0716
C 1.5868 0.8449 -0.2451
H -5.1694 0.9511 1.3903
H -0.2712 1.6356 0.5076
H -0.4981 -2.0687 -1.2625
S -2.8135 1.1672 0.8134
C -4.2074 -0.9701 0.9187
N 4.3184 1.1769 -0.8853
C -4.3043 0.3781 1.1033
H 0.9952 -1.7579 -0.3665
C -2.0143 -0.3206 0.4436
C 3.7692 1.7666 0.1805
C -2.8987 -1.3688 0.5380
H -0.3930 -2.4736 0.4446
C 3.5021 0.4383 -1.6409

Vibrational wavenumbers, cm⁻¹: 23, 51, 62, 99, 156, 178, 214, 276, 324, 353, 390, 399, 456, 525, 538, 550, 595, 650, 675, 710, 720, 759, 763, 816, 839, 856, 870, 886, 888, 917, 962, 983, 1004, 1008, 1061, 1070, 1079, 1091, 1102, 1108, 1223, 1239, 1246, 1277, 1283, 1358, 1379, 1391, 1425, 1443, 1476, 1493, 1507, 1529, 1563, 1593, 1642, 1677, 3040, 3102, 3140, 3156, 3170, 3172, 3192, 3205, 3218, 3232, 3255
Zero-point energy: 518.2 kJ/mol
Entropy at 298.15 K (vibrations below 60 cm^-1 counted as 60): 462.8 J/(mol K)
Rotational constants (GHz): 1.954, 0.276, 0.250

**CNc1cccc(N(C)c2c[nH]nc2N)c1, C11H15N5**

31
CNc1cccc(N(C)c2c[nH]nc2N)c1 C11H15N5
C -0.1845 2.1650 1.0779
H 1.1350 3.3454 2.2763
N -1.8952 -2.1728 -2.3889
N -0.8057 -1.6155 -2.9741
H -2.2871 -3.0020 -2.7887
H 3.1284 -0.7897 2.5639
H 2.7524 1.5305 2.6805
H -1.8936 2.5069 -1.1961
N 2.5711 -0.9241 1.7386
C 1.6323 0.0804 1.5429
H 1.0997 -0.0321 -3.2333
H 3.0511 -2.9345 1.7814
C -0.4257 0.9005 0.5331
C 0.9542 2.3653 1.8566
H -3.1747 -1.7972 -0.7283
C 1.8624 1.3514 2.0919
H 0.2858 -1.1158 0.3688
C -2.4191 1.7604 -0.5912
H 2.0733 -2.4532 0.4029
C 2.2239 -2.3019 1.4713
C 0.4891 -0.1380 0.7786
N 0.4494 0.3600 -2.5702
H -2.8039 2.2413 0.3068
N -1.5651 0.6393 -0.2326
H -0.8589 2.9869 0.9015
H -3.2581 1.3760 -1.1627
C -2.3263 -1.4870 -1.3125
H 0.9288 0.7100 -1.7529
C -0.5642 -0.5327 -2.2503
C -1.4912 -0.3989 -1.1836
H 1.3163 -2.6239 1.9928

Vibrational wavenumbers, cm⁻¹: 33, 43, 66, 103, 107, 171, 192, 202, 242, 266, 270, 282, 302, 324, 365, 384, 403, 435, 464, 485, 494, 550, 605, 636, 655, 660, 703, 707, 725, 769, 784, 810, 825, 846, 853, 934, 953, 973, 1002, 1056, 1087, 1094, 1113, 1123, 1147, 1153, 1165, 1179, 1197, 1226, 1261, 1281, 1310, 1331, 1363, 1393, 1439, 1456, 1461, 1477, 1498, 1500, 1501, 1512, 1523, 1532, 1551, 1565, 1633, 1637, 1656, 1662, 2996, 3000, 3080, 3089, 3135, 3147, 3174, 3192, 3212, 3230, 3266, 3531, 3621, 3638, 3709
Zero-point energy: 680.2 kJ/mol
Entropy at 298.15 K (vibrations below 60 cm^-1 counted as 60): 509.9 J/(mol K)
Rotational constants (GHz): 0.783, 0.416, 0.320

**CC(C)(C)/C=C\OCc1ccco1, C11H16O2**

29
CC(C)(C)/C=C\OCc1ccco1 C11H16O2
C 2.3156 1.1771 -0.2198
C 0.3920 1.4482 -1.9630
H -1.8505 -1.5224 -1.3106
C 3.6090 2.7587 -1.1143
C 1.7014 1.7121 -1.3020
H 0.4382 -1.6085 -0.1772
C 3.5683 1.8666 -0.0984
C -2.2915 -1.8543 -0.3725
C -1.4755 -1.3507 0.8217
H -3.1473 -1.4539 2.2025
H -1.9056 0.6718 1.6723
H 1.9227 0.3987 0.4092
H -3.3144 -1.4803 -0.3227
C -0.9246 0.9612 -0.0965
H -0.9450 2.0412 -0.0020
H -2.1752 -2.9267 2.1287
H 4.3294 1.7140 0.6456
C -1.4472 0.1622 0.8341
O 2.4715 2.6825 -1.8636
C -2.1299 -1.8373 2.1131
H 4.3317 3.4855 -1.4340
H 0.5425 -1.5725 1.5893
H -1.5636 -1.5087 2.9857
H -0.1742 2.3798 -2.0628
H 0.5397 1.0372 -2.9605
O -0.3525 0.4867 -1.2442
H -2.3263 -2.9455 -0.3713
H -0.0841 -3.0068 0.7703
C -0.0545 -1.9161 0.7432

Vibrational wavenumbers, cm⁻¹: 32, 37, 47, 85, 130, 204, 217, 234, 264, 273, 293, 297, 316, 371, 386, 412, 481, 570, 608, 627, 699, 721, 734, 745, 784, 823, 879, 898, 914, 925, 948, 954, 958, 964, 1003, 1027, 1055, 1057, 1082, 1101, 1152, 1179, 1236, 1243, 1248, 1257, 1271, 1296, 1321, 1385, 1395, 1398, 1417, 1432, 1448, 1484, 1494, 1497, 1507, 1507, 1511, 1529, 1554, 1647, 1710, 3017, 3024, 3025, 3030, 3095, 3099, 3099, 3102, 3107, 3125, 3128, 3152, 3179, 3262, 3274, 3295
Zero-point energy: 653.7 kJ/mol
Entropy at 298.15 K (vibrations below 60 cm^-1 counted as 60): 481.4 J/(mol K)
Rotational constants (GHz): 1.908, 0.377, 0.346

**O=[N+]([O-])CSCO, C2H5NO3S**

12
O=[N+]([O-])CSCO C2H5NO3S
C -1.3222 0.9600 0.4756
O 0.0403 -1.7924 -0.4954
S 0.4117 0.9766 1.0375
H 0.7643 0.5205 -1.2954
O -2.0256 -0.2073 0.7402
O 2.1790 -1.9011 -0.1656
H -1.3110 1.2195 -0.5864
H -1.7998 1.7621 1.0324
H -1.5823 -0.9278 0.2779
N 1.1450 -1.2861 -0.3326
C 1.2222 0.2169 -0.3571
H 2.2785 0.4591 -0.3309

Vibrational wavenumbers, cm⁻¹: 37, 86, 158, 224, 272, 395, 459, 550, 591, 685, 732, 821, 880, 916, 978, 1102, 1216, 1232, 1295, 1334, 1402, 1438, 1446, 1483, 1617, 3024, 3094, 3131, 3185, 3766
Zero-point energy: 224.6 kJ/mol
Entropy at 298.15 K (vibrations below 60 cm^-1 counted as 60): 364.2 J/(mol K)
Rotational constants (GHz): 3.634, 1.620, 1.221